A molecule relaxed and distorted: calculated positions (Å); atoms in the order of the SMILES, hydrogens last

N#CC/N=C\C=C\[N+](=O)[O-]

Relaxed:
atom	x (Å)	y (Å)	z (Å)
N1	-0.510	-2.642	1.714
C2	-1.102	-1.656	1.598
C3	-1.833	-0.398	1.415
N4	-2.096	-0.118	0.002
C5	-1.110	0.184	-0.750
C6	0.302	0.288	-0.380
C7	1.198	0.649	-1.296
N8	2.608	0.773	-0.950
O9	2.950	0.563	0.202
O10	3.350	1.088	-1.871
H11	-2.789	-0.480	1.925
H12	-1.269	0.406	1.892
H13	-1.349	0.393	-1.790
H14	0.645	0.076	0.623
H15	1.005	0.876	-2.332

2.116 eV higher:
atom	x (Å)	y (Å)	z (Å)
N1	-0.515	-2.647	1.660
C2	-1.148	-1.641	1.641
C3	-1.884	-0.360	1.412
N4	-2.117	-0.135	-0.063
C5	-1.159	0.189	-0.750
C6	0.338	0.334	-0.366
C7	1.182	0.748	-1.330
N8	2.663	0.753	-0.855
O9	3.000	0.471	0.101
O10	3.365	1.081	-1.897
H11	-2.770	-0.468	1.917
H12	-1.262	0.452	1.909
H13	-1.396	0.260	-1.758
H14	0.610	0.072	0.629
H15	0.986	0.838	-2.366